Reaction thermochemistry, calculated (isolated molecules, 298.15 K, machine-learned potential, ±0.04 eV):

reaction: type | reaction enthalpy (eV) | Gibbs energy of reaction (eV) | log10 K
C=CC1CCC(F)CC1N(C)C + methane, C ⇌ ethylene, C=C + CC1CCC(F)CC1N(C)C: exchange of groups with methane | 0.202 | 0.164 | -2.8
C=CC1CCC(F)CC1N(C)C + 1,3-butadiene, C=CC=C ⇌ CN(C)C1CC(F)CCC1C1CC=CCC1: Diels-Alder reaction with 1,3-butadiene | -1.481 | -0.808 | 13.7
C=CC1CCC(N)CC1C#N + water, O ⇌ CC(O)C1CCC(N)CC1C#N: addition of water to the C=C bond | -0.555 | -0.064 | 1.1
C=CC1CCC(N)CC1C#N + hydrogen bromide, Br ⇌ CC(Br)C1CCC(N)CC1C#N: addition of hydrogen bromide to the C=C bond | -0.820 | -0.340 | 5.7
C=CC1CCC(NC(C)=O)CC1C1CC1 + hydrogen bromide, Br ⇌ CC(=O)NC1CCC(C(C)Br)C(C2CC2)C1: addition of hydrogen bromide to the C=C bond | -0.826 | -0.329 | 5.6
C=CC1CCC(NC(C)=O)CC1C1CC1 + hydrogen bromide, Br ⇌ CC(=O)NC1CCC(CCBr)C(C2CC2)C1: addition of hydrogen bromide to the C=C bond | -0.664 | -0.188 | 3.2
C=CC1CCC(OC(C)=O)C(C(C)=O)C1 + methanol, CO ⇌ C=CC1CCC(OC(C)=O)C(C(C)(O)OC)C1: addition of methanol to the carbonyl group | -0.307 | 0.353 | -6.0
C=CC1CCC(OC(C)=O)C(C(C)=O)C1 + bromine, BrBr ⇌ CC(=O)OC1CCC(C(Br)CBr)CC1C(C)=O: addition of bromine to the C=C bond | -1.256 | -0.716 | 12.1
C=CC1CCC(S(C)(=O)=O)C(C(N)=O)C1 + hydrogen bromide, Br ⇌ CC(Br)C1CCC(S(C)(=O)=O)C(C(N)=O)C1: addition of hydrogen bromide to the C=C bond | -0.794 | -0.281 | 4.8
C=CC1CCC(S(C)(=O)=O)C(C(N)=O)C1 + water, O ⇌ CS(=O)(=O)C1CCC(CCO)CC1C(N)=O: addition of water to the C=C bond | -0.329 | 0.162 | -2.7
C=CC1CCC([N+](=O)[O-])CC1c1ccccc1 + chlorine, ClCl ⇌ C=CC1CCC([N+](=O)[O-])CC1c1ccc(Cl)cc1 + hydrogen chloride, Cl: chlorination of the aromatic ring | -1.272 | -1.241 | 21.0
C=CC1CCC([N+](=O)[O-])CC1c1ccccc1 + hydrogen chloride, Cl ⇌ O=[N+]([O-])C1CCC(CCCl)C(c2ccccc2)C1: addition of hydrogen chloride to the C=C bond | -0.653 | -0.162 | 2.7